Calculated enthalpies of isomers (gas phase, 298.15 K, ±0.3 kcal/mol)

C8H9ClO

isomer              relative enthalpy (kcal/mol)
C#CC(=C)CO/C=C/CCl  0.0
C#CC(=C)CO/C=C\CCl  0.2

C14H18N6O3S

isomer                                              relative enthalpy (kcal/mol)
N[C@@H]1CCNC[C@@]1(C(=O)Nc1cc2cccnc2cn1)S(N)(=O)=O  0.0
N[C@@H]1CCNC[C@]1(C(=O)Nc1cc2cccnc2cn1)S(N)(=O)=O   6.2

C8H13NO2S

isomer                 relative enthalpy (kcal/mol)
CSCC(=O)/C=C\CNC(C)=O  0.0
CSCC(=O)/C=C/CNC(C)=O  0.2

C4H6BrClO2

isomer                relative enthalpy (kcal/mol)
O=C(O)CC[C@@H](Cl)Br  0.0
CC(=O)O[C@@H](Cl)CBr  6.1
O=C(CBr)[C@@H](O)CCl  19.8

C12H16F3N3O2

isomer                                 relative enthalpy (kcal/mol)
CN(C)C(C)(C)c1nccc(O/C=N/O)c1C(F)(F)F  0.0
CN(C)C(C)(C)c1nccc(O/C=N\O)c1C(F)(F)F  0.4

C14H21F6NS

isomer                                                              relative enthalpy (kcal/mol)
C[C@@H]1N[C@@H]2C[C@H](S)[C@H](C(F)(F)F)CC[C@@H]2[C@H]1CCC(F)(F)F   0.0
C[C@@H]1N[C@@H]2C[C@H](S)[C@H](C(F)(F)F)CC[C@H]2[C@@H]1CCC(F)(F)F   0.9
C[C@@H]1N[C@@H]2C[C@@H](S)[C@@H](C(F)(F)F)CC[C@H]2[C@H]1CCC(F)(F)F  0.9
C[C@@H]1N[C@H]2C[C@@H](S)[C@@H](C(F)(F)F)CC[C@H]2[C@@H]1CCC(F)(F)F  1.6

C15H18FN3O3S2

isomer                                                      relative enthalpy (kcal/mol)
C#C[C@@H]1O[C@@H]([C@H](S)C[C@@H](F)c2cnnnc2C(=O)OC)CCCS1   0.0
C#C[C@@H]1O[C@@H]([C@@H](S)C[C@H](F)c2cnnnc2C(=O)OC)CCCS1   1.1
C#C[C@@H]1O[C@@H]([C@H](S)C[C@H](F)c2cnnnc2C(=O)OC)CCCS1    2.8
C#C[C@@H]1O[C@@H]([C@@H](S)C[C@@H](F)c2cnnnc2C(=O)OC)CCCS1  2.9

C9H16ClF2N3

isomer                                             relative enthalpy (kcal/mol)
CN[C@@H]1CN[C@@H]2C[C@H](Cl)[C@]2(C(F)F)[C@H]1N    0.0
CN[C@@H]1CN[C@@H]2C[C@@H](Cl)[C@]2(C(F)F)[C@@H]1N  2.5
CN[C@@H]1CN[C@@H]2C[C@H](Cl)[C@@]2(C(F)F)[C@@H]1N  17.7
CN[C@@H]1CN[C@@H]2C[C@@H](Cl)[C@@]2(C(F)F)[C@H]1N  19.0